# Enthalpies of isomers of C13H18O2 (computed, gas phase, 298.15 K, ±0.2 kcal/mol)

isomer: enthalpy above the lowest of these (kcal/mol)
O[C@@H]1CC[C@H](Cc2ccccc2)[C@@H](O)C1: 1.9
O[C@@H]1CC[C@@H](Cc2ccccc2)[C@H](O)C1: 1.9
O[C@@H]1CC[C@@H](Cc2ccccc2)[C@@H](O)C1: 1.7
O[C@@H]1CC[C@H](Cc2ccccc2)[C@H](O)C1: 0.0